Geometry of C[C@@H]([C@@H]1C[C@@H]2C[C@@H]2SCO1)N1CCC[C@@H]2CCCS[C@H]21, C16H27NOS2, computed (gas phase, Å, at the energy minimum):

47
C[C@@H]([C@@H]1C[C@@H]2C[C@@H]2SCO1)N1CCC[C@@H]2CCCS[C@H]21 C16H27NOS2
N 0.0721 -0.4526 0.6577
H -4.1401 1.3879 1.6190
H 0.7722 -1.8102 3.7002
H -0.9015 -1.4405 -1.8949
H -5.3235 0.0999 1.4024
H 0.7130 -1.9666 -2.3779
H 2.5561 -0.3518 -2.3802
H -1.6006 -1.0322 4.1369
C 2.6021 1.6673 -3.0391
C -3.8490 0.2248 -0.1515
C 2.2501 1.7097 0.1916
H -1.7040 0.6982 2.3984
C 0.6945 -1.3818 1.6065
C -3.4391 -0.5669 2.1928
H 2.0880 0.9623 0.9705
C -1.2415 -1.2597 3.1313
S 3.8662 1.2973 -0.5677
H -3.6415 -1.6082 1.9177
H 3.7487 3.2639 -2.0102
H -3.9947 -0.7969 -0.5101
H 0.4635 -2.4312 1.3540
H 4.4989 0.5617 -3.3237
C 0.7036 -0.6372 -0.6689
C -1.9283 -0.3390 2.1309
C -1.3841 -0.5519 0.7107
C 4.0602 1.5478 -3.3781
H 4.4793 2.1969 -4.1317
C 0.8503 0.6564 -1.4868
C 0.2628 -1.1144 3.0320
H 1.7267 -0.9461 -0.4400
H 1.7748 -1.2628 1.5180
H -3.7580 -0.4556 3.2313
H -1.5221 -2.2972 2.9189
O 1.1828 1.7928 -0.7004
C -4.2645 0.3506 1.3029
S -2.1255 0.7008 -0.3950
H -1.7350 -1.5368 0.3540
H -0.1126 0.9347 -1.9080
H -4.4248 0.8889 -0.7948
H 2.0366 2.4310 -3.5560
C 0.0781 -1.7407 -1.5233
H 0.5607 -0.1015 3.3119
H -0.0335 -2.6591 -0.9468
C 3.6402 2.1908 -2.0813
H 1.2864 0.0569 -3.5173
C 1.8411 0.4253 -2.6525
H 2.3150 2.6949 0.6465

Rotational constants (GHz): 0.587, 0.177, 0.156